Calculated reaction thermochemistry (gas phase, 298.15 K, ±0.04 eV)

reaction                                                                                                     ΔH (eV)  Gibbs energy of reaction (eV)  log10 K
O=C(CCc1ccccc1)OCCO ⇌ C=COC(=O)CCc1ccccc1 + O (water)                                                        0.472    -0.038                         0.6
O=C(CCc1ccccc1)OCCO + O[N+](=O)[O-] (nitric acid) ⇌ O=C(CCc1ccccc1[N+](=O)[O-])OCCO + O (water)              -1.247   -1.136                         19.2
O=C(CCc1ccccc1)OCO + O[N+](=O)[O-] (nitric acid) ⇌ O=C(CCc1cccc([N+](=O)[O-])c1)OCO + O (water)              -1.314   -1.239                         20.9
O=C(CCc1ccccc1)OCO + O[N+](=O)[O-] (nitric acid) ⇌ O=C(CCc1ccc([N+](=O)[O-])cc1)OCO + O (water)              -1.315   -1.269                         21.5
O=C(CCc1ccccc1)OCS + ClCl (chlorine) ⇌ O=C(OCS)C(Cl)Cc1ccccc1 + Cl (hydrogen chloride)                       -1.074   -1.071                         18.1
O=C(CCc1ccccc1)OCS + C (methane) ⇌ CCCc1ccccc1 + O=COCS                                                      0.452    0.320                          -5.4
O=C(CCc1ccccc1)OCc1ccccc1 + C (methane) ⇌ CCC(=O)OCc1ccccc1 + Cc1ccccc1 (toluene)                            0.198    0.002                          -0.0
O=C(CCc1ccccc1)OCc1ccccc1 + O[N+](=O)[O-] (nitric acid) ⇌ O=C(CCc1ccccc1)OCc1ccccc1[N+](=O)[O-] + O (water)  -1.142   -1.062                         17.9